**Geometry (computed, gas phase, Å, at the energy minimum)**

22
C5H12BF3Si
H -1.100 -1.392 2.039
H 1.013 1.706 -0.957
C 0.920 -1.723 -2.119
H 1.473 0.954 2.415
H 0.704 2.442 1.860
B 0.475 -0.193 -1.922
H -2.321 0.712 -0.631
H 1.953 0.291 -0.361
C -1.854 1.249 0.195
C 0.522 1.398 2.118
H -0.143 1.377 2.982
F 1.764 -2.193 -1.180
H -1.716 2.286 -0.115
H -0.971 -1.882 0.351
H -0.335 0.189 -2.703
H 0.472 -1.809 1.355
Si -0.233 0.470 0.688
F -0.140 -2.557 -2.123
C 1.001 0.631 -0.769
H -2.550 1.242 1.035
F 1.546 -1.880 -3.303
C -0.479 -1.319 1.145
SMILES: C[Si](C)(C)CBC(F)(F)F

23
C5H14BNOSi
H -1.366 3.273 0.113
H -0.247 -1.964 -1.820
C 0.101 0.891 1.793
N 2.297 -2.927 0.089
C 1.095 -2.308 0.087
H 1.699 0.431 -0.756
H 0.521 0.522 -2.098
C 0.725 0.094 -1.115
H -2.942 0.645 0.503
H -1.054 2.776 -1.550
O 0.325 -2.373 1.048
H 0.289 3.221 -0.494
H 1.077 1.371 1.873
Si -0.535 0.943 0.044
H -0.583 1.415 2.463
H 2.547 -3.500 0.876
H -2.544 0.051 -1.109
H -2.135 -0.915 0.314
H 2.898 -2.902 -0.712
B 0.512 -1.421 -1.079
C -2.194 0.102 -0.077
C -0.678 2.717 -0.527
H 0.193 -0.140 2.134
SMILES: C[Si](C)(C)CBC(N)=O